Bond dissociation enthalpies, computed (gas phase, 298.15 K, some bonds left out, ±0.5 kcal/mol):

CC(O)C(O)S(C)=O:

{"bond": "C-C", "radicals_formed": "[CH3] (methyl radical) + CS(=O)C(O)[CH]O", "bond_dissociation_enthalpy_kcal_per_mol": 87.6}
{"bond": "C-O", "radicals_formed": "C[CH]C(O)S(C)=O + [OH] (hydroxyl radical)", "bond_dissociation_enthalpy_kcal_per_mol": 95.9}
{"bond": "C-C", "radicals_formed": "C[CH]O + CS(=O)[CH]O", "bond_dissociation_enthalpy_kcal_per_mol": 84.8}
{"bond": "C-O", "radicals_formed": "CC(O)[CH]S(C)=O + [OH] (hydroxyl radical)", "bond_dissociation_enthalpy_kcal_per_mol": 98.0}
{"bond": "C-S", "radicals_formed": "CC(O)[CH]O + C[S]=O", "bond_dissociation_enthalpy_kcal_per_mol": 55.6}
{"bond": "C-S", "radicals_formed": "CC(O)C(O)[S]=O + [CH3] (methyl radical)", "bond_dissociation_enthalpy_kcal_per_mol": 57.9}
{"bond": "C-H", "radicals_formed": "[CH2]C(O)C(O)S(C)=O + [H] (hydrogen atom)", "bond_dissociation_enthalpy_kcal_per_mol": 103.0}
{"bond": "C-H", "radicals_formed": "C[C](O)C(O)S(C)=O + [H] (hydrogen atom)", "bond_dissociation_enthalpy_kcal_per_mol": 92.3}
{"bond": "O-H", "radicals_formed": "CC([O])C(O)S(C)=O + [H] (hydrogen atom)", "bond_dissociation_enthalpy_kcal_per_mol": 109.8}
{"bond": "C-H", "radicals_formed": "CC(O)[C](O)S(C)=O + [H] (hydrogen atom)", "bond_dissociation_enthalpy_kcal_per_mol": 94.6}
{"bond": "C-H", "radicals_formed": "[CH2]S(=O)C(O)C(C)O + [H] (hydrogen atom)", "bond_dissociation_enthalpy_kcal_per_mol": 102.4}

BCC1CO1:

{"bond": "C-B", "radicals_formed": "[BH2] + [CH2]C1CO1", "bond_dissociation_enthalpy_kcal_per_mol": 101.2}
{"bond": "C-C", "radicals_formed": "B[CH2] + [CH]1CO1", "bond_dissociation_enthalpy_kcal_per_mol": 87.6}
{"bond": "B-H", "radicals_formed": "[BH]CC1CO1 + [H] (hydrogen atom)", "bond_dissociation_enthalpy_kcal_per_mol": 104.4}
{"bond": "C-H", "radicals_formed": "B[CH]C1CO1 + [H] (hydrogen atom)", "bond_dissociation_enthalpy_kcal_per_mol": 87.7}
{"bond": "C-H", "radicals_formed": "BC[C]1CO1 + [H] (hydrogen atom)", "bond_dissociation_enthalpy_kcal_per_mol": 102.5}
{"bond": "C-H", "radicals_formed": "BCC1[CH]O1 + [H] (hydrogen atom)", "bond_dissociation_enthalpy_kcal_per_mol": 103.4}

O=C(O)C1CCCC1S:

{"bond": "C-O", "radicals_formed": "O=[C]C1CCCC1S + [OH] (hydroxyl radical)", "bond_dissociation_enthalpy_kcal_per_mol": 109.4}
{"bond": "C-C", "radicals_formed": "O=[C]O + SC1[CH]CCC1", "bond_dissociation_enthalpy_kcal_per_mol": 89.0}
{"bond": "C-S", "radicals_formed": "O=C(O)C1[CH]CCC1 + [SH] (sulfanyl radical)", "bond_dissociation_enthalpy_kcal_per_mol": 72.1}
{"bond": "O-H", "radicals_formed": "[O]C(=O)C1CCCC1S + [H] (hydrogen atom)", "bond_dissociation_enthalpy_kcal_per_mol": 109.5}
{"bond": "C-H", "radicals_formed": "O=C(O)[C]1CCCC1S + [H] (hydrogen atom)", "bond_dissociation_enthalpy_kcal_per_mol": 87.1}
{"bond": "C-H", "radicals_formed": "O=C(O)C1[CH]CCC1S + [H] (hydrogen atom)", "bond_dissociation_enthalpy_kcal_per_mol": 97.3}
{"bond": "C-H", "radicals_formed": "O=C(O)C1C[CH]CC1S + [H] (hydrogen atom)", "bond_dissociation_enthalpy_kcal_per_mol": 97.2}
{"bond": "C-H", "radicals_formed": "O=C(O)C1CC[CH]C1S + [H] (hydrogen atom)", "bond_dissociation_enthalpy_kcal_per_mol": 96.1}
{"bond": "C-H", "radicals_formed": "O=C(O)C1CCC[C]1S + [H] (hydrogen atom)", "bond_dissociation_enthalpy_kcal_per_mol": 90.4}
{"bond": "S-H", "radicals_formed": "O=C(O)C1CCCC1[S] + [H] (hydrogen atom)", "bond_dissociation_enthalpy_kcal_per_mol": 87.5}

CCCCCN(C)C:

{"bond": "C-C", "radicals_formed": "[CH3] (methyl radical) + [CH2]CCCN(C)C", "bond_dissociation_enthalpy_kcal_per_mol": 89.3}
{"bond": "C-C", "radicals_formed": "[CH2]C (ethyl radical) + [CH2]CCN(C)C", "bond_dissociation_enthalpy_kcal_per_mol": 88.3}
{"bond": "C-C", "radicals_formed": "[CH2]CC + [CH2]CN(C)C", "bond_dissociation_enthalpy_kcal_per_mol": 88.5}
{"bond": "C-C", "radicals_formed": "[CH2]CCC + [CH2]N(C)C", "bond_dissociation_enthalpy_kcal_per_mol": 80.6}
{"bond": "C-N", "radicals_formed": "[CH2]CCCC + C[N]C", "bond_dissociation_enthalpy_kcal_per_mol": 79.0}
{"bond": "C-N", "radicals_formed": "CCCCC[N]C + [CH3] (methyl radical)", "bond_dissociation_enthalpy_kcal_per_mol": 77.7}
{"bond": "C-H", "radicals_formed": "[CH2]CCCCN(C)C + [H] (hydrogen atom)", "bond_dissociation_enthalpy_kcal_per_mol": 101.4}
{"bond": "C-H", "radicals_formed": "C[CH]CCCN(C)C + [H] (hydrogen atom)", "bond_dissociation_enthalpy_kcal_per_mol": 98.7}
{"bond": "C-H", "radicals_formed": "CC[CH]CCN(C)C + [H] (hydrogen atom)", "bond_dissociation_enthalpy_kcal_per_mol": 98.8}
{"bond": "C-H", "radicals_formed": "CCC[CH]CN(C)C + [H] (hydrogen atom)", "bond_dissociation_enthalpy_kcal_per_mol": 98.5}
{"bond": "C-H", "radicals_formed": "CCCC[CH]N(C)C + [H] (hydrogen atom)", "bond_dissociation_enthalpy_kcal_per_mol": 92.1}
{"bond": "C-H", "radicals_formed": "[CH2]N(C)CCCCC + [H] (hydrogen atom)", "bond_dissociation_enthalpy_kcal_per_mol": 92.6}

C#CC1(C)OCCO1:

{"bond": "C-C", "radicals_formed": "[C]#C + C[C]1OCCO1", "bond_dissociation_enthalpy_kcal_per_mol": 116.9}
{"bond": "C-C", "radicals_formed": "C#C[C]1OCCO1 + [CH3] (methyl radical)", "bond_dissociation_enthalpy_kcal_per_mol": 80.5}
{"bond": "C-H", "radicals_formed": "[C]#CC1(C)OCCO1 + [H] (hydrogen atom)", "bond_dissociation_enthalpy_kcal_per_mol": 132.9}
{"bond": "C-H", "radicals_formed": "C#CC1([CH2])OCCO1 + [H] (hydrogen atom)", "bond_dissociation_enthalpy_kcal_per_mol": 105.1}
{"bond": "C-H", "radicals_formed": "C#CC1(C)O[CH]CO1 + [H] (hydrogen atom)", "bond_dissociation_enthalpy_kcal_per_mol": 95.9}

Brc1ccncc1:

{"bond": "C-Br", "radicals_formed": "[Br] (bromine atom) + [c]1ccncc1", "bond_dissociation_enthalpy_kcal_per_mol": 81.0}
{"bond": "C-H", "radicals_formed": "Brc1[c]cncc1 + [H] (hydrogen atom)", "bond_dissociation_enthalpy_kcal_per_mol": 114.6}
{"bond": "C-H", "radicals_formed": "Brc1c[c]ncc1 + [H] (hydrogen atom)", "bond_dissociation_enthalpy_kcal_per_mol": 107.5}

N#CN1CCC(C=O)C1:

{"bond": "C-N", "radicals_formed": "[C]#N + O=CC1CC[N]C1", "bond_dissociation_enthalpy_kcal_per_mol": 107.4}
{"bond": "C-C", "radicals_formed": "N#CN1C[CH]CC1 + [CH]=O (formyl radical)", "bond_dissociation_enthalpy_kcal_per_mol": 80.5}
{"bond": "C-H", "radicals_formed": "N#CN1[CH]CC(C=O)C1 + [H] (hydrogen atom)", "bond_dissociation_enthalpy_kcal_per_mol": 93.3}
{"bond": "C-H", "radicals_formed": "N#CN1C[CH]C(C=O)C1 + [H] (hydrogen atom)", "bond_dissociation_enthalpy_kcal_per_mol": 99.8}
{"bond": "C-H", "radicals_formed": "N#CN1CC[C](C=O)C1 + [H] (hydrogen atom)", "bond_dissociation_enthalpy_kcal_per_mol": 88.0}
{"bond": "C-H", "radicals_formed": "N#CN1CCC([C]=O)C1 + [H] (hydrogen atom)", "bond_dissociation_enthalpy_kcal_per_mol": 90.2}
{"bond": "C-H", "radicals_formed": "N#CN1[CH]C(C=O)CC1 + [H] (hydrogen atom)", "bond_dissociation_enthalpy_kcal_per_mol": 91.9}

CC(=O)CCC(N)=S:

{"bond": "C-C", "radicals_formed": "[CH3] (methyl radical) + NC(=S)CC[C]=O", "bond_dissociation_enthalpy_kcal_per_mol": 86.8}
{"bond": "C-C", "radicals_formed": "C[C]=O (acetyl radical) + [CH2]CC(N)=S", "bond_dissociation_enthalpy_kcal_per_mol": 87.0}
{"bond": "C-C", "radicals_formed": "[CH2]C(C)=O + [CH2]C(N)=S", "bond_dissociation_enthalpy_kcal_per_mol": 77.7}
{"bond": "C-C", "radicals_formed": "[CH2]CC(C)=O + N[C]=S", "bond_dissociation_enthalpy_kcal_per_mol": 87.9}
{"bond": "C-N", "radicals_formed": "CC(=O)CC[C]=S + [NH2] (amino radical)", "bond_dissociation_enthalpy_kcal_per_mol": 100.3}
{"bond": "C-H", "radicals_formed": "[CH2]C(=O)CCC(N)=S + [H] (hydrogen atom)", "bond_dissociation_enthalpy_kcal_per_mol": 96.4}
{"bond": "C-H", "radicals_formed": "CC(=O)[CH]CC(N)=S + [H] (hydrogen atom)", "bond_dissociation_enthalpy_kcal_per_mol": 91.9}
{"bond": "C-H", "radicals_formed": "CC(=O)C[CH]C(N)=S + [H] (hydrogen atom)", "bond_dissociation_enthalpy_kcal_per_mol": 90.1}
{"bond": "N-H", "radicals_formed": "CC(=O)CCC([NH])=S + [H] (hydrogen atom)", "bond_dissociation_enthalpy_kcal_per_mol": 98.0}